**Electron affinities of radicals, computed (gas phase, 298.15 K, from a machine-learned potential, ±2 kJ/mol)**

| radical | anion | electron affinity (kJ/mol) |
| --- | --- | --- |
| CC(C)(N)C1CCC[N]1 | CC(C)(N)C1CCC[N-]1 | 97.2 |
| CC(C)([NH])C1CCCN1 | CC(C)([NH-])C1CCCN1 | 115.3 |
| CC(O)[C](O)C(N)=O | CC(O)[C-](O)C(N)=O | 126.4 |
| CSCN[CH]C(=O)O | CSCN[CH-]C(=O)O | 135.9 |
| CC(=O)CC(C)(C)C1(O)Cc2c(B(O)O)cccc2C([NH])N1 | CC(=O)CC(C)(C)C1(O)Cc2c(B(O)O)cccc2C([NH-])N1 | 153.3 |
| CC(=O)CC(C)(C)C1(O)Cc2c(B(O)O)cccc2C(N)[N]1 | CC(=O)CC(C)(C)C1(O)Cc2c(B(O)O)cccc2C(N)[N-]1 | 191.5 |
| CC(=O)[CH]C(C)(C)C1(O)Cc2c(B(O)O)cccc2C(N)N1 | CC(=O)[CH-]C(C)(C)C1(O)Cc2c(B(O)O)cccc2C(N)N1 | 196.5 |
| NC(=O)[CH]C=Cc1cccc(Cl)c1 | NC(=O)[CH-]C=Cc1cccc(Cl)c1 | 197.2 |
| CSC[N]CC(=O)O | CSC[N-]CC(=O)O | 237.7 |
| [CH2]C(=O)CC(C)(C)C1(O)Cc2c(B(O)O)cccc2C(N)N1 | [CH2-]C(=O)CC(C)(C)C1(O)Cc2c(B(O)O)cccc2C(N)N1 | 255.1 |
| CC(=O)CC(C)(C)C1([O])Cc2c(B(O)O)cccc2C(N)N1 | CC(=O)CC(C)(C)C1([O-])Cc2c(B(O)O)cccc2C(N)N1 | 273.1 |
| CC(O)C([O])C(N)=O | CC(O)C([O-])C(N)=O | 290.0 |
| [NH]C(=O)CC=Cc1cccc(Cl)c1 | [NH-]C(=O)CC=Cc1cccc(Cl)c1 | 310.1 |
| [O]c1ccc2ccc(C(F)(F)F)cc2n1 | [O-]c1ccc2ccc(C(F)(F)F)cc2n1 | 322.6 |
| [C]#Cc1cncc(C=C)c1 | [C-]#Cc1cncc(C=C)c1 | 333.6 |
| CC(O)C(O)C([NH])=O | CC(O)C(O)C([NH-])=O | 338.1 |
| CC(=O)CC(C)(C)C1(O)Cc2c(B([O])O)cccc2C(N)N1 | CC(=O)CC(C)(C)C1(O)Cc2c(B([O-])O)cccc2C(N)N1 | 350.8 |